Conformers (calculated, isolated molecules, atoms numbered as in the SMILES, hydrogens last, machine-learned potential, ±0.4 kJ/mol)

**[SiH3]BCOc1ccccc1**

conformer: shape | relative energy (kJ/mol)
- 1: Si1-B2-C3-O4 11°; B2-C3-O4-C5 64°; C3-O4-C5-C6 -173° | 0.00
- 2: Si1-B2-C3-O4 0°; B2-C3-O4-C5 180°; C3-O4-C5-C6 0° | 0.03
- 3: Si1-B2-C3-O4 -180°; B2-C3-O4-C5 -180°; C3-O4-C5-C6 180° | 4.27
- 4: Si1-B2-C3-O4 -166°; B2-C3-O4-C5 61°; C3-O4-C5-C6 4° | 7.01

**[SiH3]BCc1cccs1**

- 1: Si1-B2-C3-C4 84°; B2-C3-C4-C5 66° | 0.00
- 2: Si1-B2-C3-C4 96°; B2-C3-C4-C5 -73° | 2.74
- 3: Si1-B2-C3-C4 -10°; B2-C3-C4-C5 97° | 13.55

**C#CC[C@@H]1C=CC2=CC=C[C@H]21**

- 1: C2-C3-C4-C5 179° | 0.00
- 2: C2-C3-C4-C5 -64° | 0.70
- 3: C2-C3-C4-C5 58° | 0.79

**C1=C[C@@H]2C(=C1)C=C[C@@H]2C1CC1**

- 1: C7-C8-C9-C10 86° | 0.00
- 2: C7-C8-C9-C10 -37° | 1.94
- 3: C7-C8-C9-C10 -161° | 6.92

**C1=C[C@@H]2C(=C1)C=C[C@H]2C1CC1**

- 1: C7-C8-C9-C10 -88° | 0.00
- 2: C7-C8-C9-C10 -37° | 3.50
- 3: C7-C8-C9-C10 70° | 4.63

**C1=C[C@@H]2C(=C1)C=C[C@@H]2Oc1ccccc1**

- 1: C7-C8-O9-C10 167°; C8-O9-C10-C11 0° | 0.00
- 2: C7-C8-O9-C10 75°; C8-O9-C10-C11 4° | 2.48